Conformers (calculated, isolated molecules, atoms numbered as in the SMILES, hydrogens last, ±0.4 kJ/mol)

**C(=C\[C@H]1C[C@H]1c1cccs1)/Oc1ccccc1**

conformer,shape,energy above the lowest (kJ/mol)
1,C1-C2-C3-C4 155°; C4-C5-C6-C7 -20°; C2-C1-O11-C12 -12°; C1-O11-C12-C13 120°,0.00
2,C1-C2-C3-C4 -123°; C4-C5-C6-C7 -1°; C2-C1-O11-C12 -149°; C1-O11-C12-C13 -157°,0.26
3,C1-C2-C3-C4 27°; C4-C5-C6-C7 -22°; C2-C1-O11-C12 18°; C1-O11-C12-C13 -124°,0.30
4,C1-C2-C3-C4 147°; C4-C5-C6-C7 -26°; C2-C1-O11-C12 146°; C1-O11-C12-C13 157°,1.73

**N[C@H]1[C@H]2OCCCNC[C@H]2C[C@H]1OC[C@@H]1CNc2ccccc2C1**

conformer,shape,energy above the lowest (kJ/mol)
1,H25-N1-C2-C3 -65°; C11-C12-O13-C14 -79°; C12-O13-C14-C15 169°; O13-C14-C15-C16 -57°,0.00
2,H25-N1-C2-C3 -180°; C11-C12-O13-C14 -79°; C12-O13-C14-C15 174°; O13-C14-C15-C16 60°,2.27
3,H25-N1-C2-C3 66°; C11-C12-O13-C14 -170°; C12-O13-C14-C15 -180°; O13-C14-C15-C16 -61°,7.33
4,H25-N1-C2-C3 67°; C11-C12-O13-C14 -68°; C12-O13-C14-C15 175°; O13-C14-C15-C16 59°; hydrogen bond N8-H···O4 2.27 Å,13.30
5,H25-N1-C2-C3 71°; C11-C12-O13-C14 -169°; C12-O13-C14-C15 178°; O13-C14-C15-C16 -179°; hydrogen bond N8-H···O4 2.27 Å,13.74

**N[C@H]1[C@H]2OCCCNC[C@@H]2C[C@H]1OC[C@@H]1CNc2ccccc2C1**

conformer,shape,energy above the lowest (kJ/mol)
1,H25-N1-C2-C3 59°; C11-C12-O13-C14 -175°; C12-O13-C14-C15 -172°; O13-C14-C15-C16 -179°,0.00
2,H25-N1-C2-C3 -56°; C11-C12-O13-C14 -78°; C12-O13-C14-C15 -180°; O13-C14-C15-C16 61°,7.58
3,H25-N1-C2-C3 -47°; C11-C12-O13-C14 -147°; C12-O13-C14-C15 -175°; O13-C14-C15-C16 -60°,8.74
4,H25-N1-C2-C3 -79°; C11-C12-O13-C14 -169°; C12-O13-C14-C15 -176°; O13-C14-C15-C16 61°,9.92
5,H25-N1-C2-C3 -47°; C11-C12-O13-C14 -149°; C12-O13-C14-C15 79°; O13-C14-C15-C16 175°,13.52

**N[C@H]1[C@@H]2OCCCNC[C@H]2C[C@H]1OC[C@H]1CNc2ccccc2C1**

conformer,shape,energy above the lowest (kJ/mol)
1,H25-N1-C2-C3 -60°; C11-C12-O13-C14 -84°; C12-O13-C14-C15 -73°; O13-C14-C15-C16 -171°,0.00
2,H25-N1-C2-C3 -60°; C11-C12-O13-C14 -107°; C12-O13-C14-C15 77°; O13-C14-C15-C16 61°,5.20
3,H25-N1-C2-C3 56°; C11-C12-O13-C14 -148°; C12-O13-C14-C15 -174°; O13-C14-C15-C16 -59°,6.03
4,H25-N1-C2-C3 61°; C11-C12-O13-C14 -141°; C12-O13-C14-C15 -174°; O13-C14-C15-C16 -179°,8.17
5,H25-N1-C2-C3 -59°; C11-C12-O13-C14 -149°; C12-O13-C14-C15 -177°; O13-C14-C15-C16 62°,8.38

**CCNC(=O)[C@]1(Cl)Cc2sc3cnncc3c21**

conformer,shape,energy above the lowest (kJ/mol)
1,C1-C2-N3-C4 83°; C2-N3-C4-O5 1°; N3-C4-C6-Cl7 -21°,0.00
2,C1-C2-N3-C4 -82°; C2-N3-C4-O5 -4°; N3-C4-C6-Cl7 -31°,0.20
3,C1-C2-N3-C4 -81°; C2-N3-C4-O5 -4°; N3-C4-C6-Cl7 -27°,0.21
4,C1-C2-N3-C4 160°; C2-N3-C4-O5 -3°; N3-C4-C6-Cl7 -28°,1.85

**FC(F)(F)O[C@H]1CCSCC[C@H]1C#C[C@@H]1SCCC[C@@H]1S**

conformer,shape,energy above the lowest (kJ/mol)
1,F1-C2-O5-C6 -56°; C2-O5-C6-C7 102°; C19-C20-S21-H40 -78°; C14 on C15 equatorial; S21 on C20 axial,0.00
2,F1-C2-O5-C6 58°; C2-O5-C6-C7 129°; C19-C20-S21-H40 -77°; C14 on C15 equatorial; S21 on C20 axial,0.77
3,F1-C2-O5-C6 -61°; C2-O5-C6-C7 125°; C19-C20-S21-H40 177°; C14 on C15 equatorial; S21 on C20 axial,6.71
4,F1-C2-O5-C6 58°; C2-O5-C6-C7 129°; C19-C20-S21-H40 91°; C14 on C15 equatorial; S21 on C20 axial,7.19
5,F1-C2-O5-C6 -161°; C2-O5-C6-C7 167°; C19-C20-S21-H40 174°; C14 on C15 equatorial; S21 on C20 axial,10.97